Electron affinities of radicals, computed (gas phase, 298.15 K, from a machine-learned potential, ±0.5 kcal/mol)

radical: anion; electron affinity (kcal/mol)
N#C[C]1CC(CN)CO1: N#C[C-]1CC(CN)CO1; 23.0
N#CC1CC(C[NH])CO1: N#CC1CC(C[NH-])CO1; 32.5
C=CCC([O])C[N+](=O)[O-]: C=CCC([O-])C[N+](=O)[O-]; 66.1
CP(C)COS([O])(=O)=O: CP(C)COS(=O)(=O)[O-]; 112.7
COc1cc([O])no1: COc1cc([O-])no1; 60.5
O=C([CH]O)NO: O=C([CH-]O)NO; 34.1
[O]CC(=O)NO: O=C(C[O-])NO; 64.8
O=C(CO)[N]O: O=C(CO)[N-]O; 63.8
[O]NC(=O)CO: O=C(CO)N[O-]; 48.9
CC[N]C(=O)OCSC: CC[N-]C(=O)OCSC; 67.4
[CH2]C(=O)NCNCN: [CH2-]C(=O)NCNCN; 40.1
CC(=O)[N]CNCN: CC(=O)[N-]CNCN; 65.7
CC(=O)NC[N]CN: CC(=O)NC[N-]CN; 36.0